# Computed acidities (isolated molecules, 298.15 K, ±0.03 eV)

## CC(=O)c1ccc2c(CN)c[nH]c2c1

ion formed	atom	deprotonation enthalpy (eV)
CC(=O)c1ccc2c(CN)c[n-]c2c1	N	14.679
[CH2-]C(=O)c1ccc2c(CN)c[nH]c2c1	C	15.748
CC(=O)c1ccc2c(C[NH-])c[nH]c2c1	N	16.867

## CC(=O)c1ccc2c(CO)c[nH]c2c1

ion formed	atom	deprotonation enthalpy (eV)
CC(=O)c1ccc2c(CO)c[n-]c2c1	N	14.578
[CH2-]C(=O)c1ccc2c(CO)c[nH]c2c1	C	15.716
CC(=O)c1ccc2c(C[O-])c[nH]c2c1	O	15.942

## CC(=O)c1ccc2c(N(C)C)c[nH]c2c1

ion formed	atom	deprotonation enthalpy (eV)
CC(=O)c1ccc2c(N(C)C)c[n-]c2c1	N	14.798
[CH2-]C(=O)c1ccc2c(N(C)C)c[nH]c2c1	C	15.815

## CC(=O)c1ccc2c(N)c[nH]c2c1

ion formed	atom	deprotonation enthalpy (eV)
CC(=O)c1ccc2c(N)c[n-]c2c1	N	14.841
[CH2-]C(=O)c1ccc2c(N)c[nH]c2c1	C	15.835
CC(=O)c1ccc2c([NH-])c[nH]c2c1	N	15.889

## CC(=O)c1ccc2c(S(C)(=O)=O)c[nH]c2c1

ion formed	atom	deprotonation enthalpy (eV)
CC(=O)c1ccc2c(S(C)(=O)=O)c[n-]c2c1	N	14.082
[CH2-]C(=O)c1ccc2c(S(C)(=O)=O)c[nH]c2c1	C	15.473
[CH2-]S(=O)(=O)c1c[nH]c2cc(C(C)=O)ccc12	C	15.708

## CC(=O)c1ccc2c(S)c[nH]c2c1

ion formed	atom	deprotonation enthalpy (eV)
CC(=O)c1ccc2c(S)c[n-]c2c1	N	14.497
CC(=O)c1ccc2c([S-])c[nH]c2c1	S	14.655
[CH2-]C(=O)c1ccc2c(S)c[nH]c2c1	C	15.694

## CC(=O)c1ccc2c([N+](=O)[O-])c[nH]c2c1

ion formed	atom	deprotonation enthalpy (eV)
CC(=O)c1ccc2c([N+](=O)[O-])c[n-]c2c1	N	13.932
[CH2-]C(=O)c1ccc2c([N+](=O)[O-])c[nH]c2c1	C	15.432

## CC(=O)c1ccc2cc[nH]c2c1

ion formed	atom	deprotonation enthalpy (eV)
CC(=O)c1ccc2cc[n-]c2c1	N	14.772
[CH2-]C(=O)c1ccc2cc[nH]c2c1	C	15.819